**Computed heats of reaction (gas phase, 298.15 K, ±3 kJ/mol)**

reaction	heat of reaction (kJ/mol)
CC(C)CN(C)C(=O)CS(C)(=O)=O + chlorine, ClCl -> CC(C)CN(CCl)C(=O)CS(C)(=O)=O + hydrogen chloride, Cl	-130
CC(C)CN(C)C(=O)CS(C)(=O)=O + chlorine, ClCl -> CN(CC(C)(C)Cl)C(=O)CS(C)(=O)=O + hydrogen chloride, Cl	-141
CC(C)CN(C)C(=O)Cc1ccccc1 + chlorine, ClCl -> CC(CCl)CN(C)C(=O)Cc1ccccc1 + hydrogen chloride, Cl	-118
CC(C)CN(C)C(=O)Cc1ccccc1 + water, O -> CNCC(C)C + carboxymethylbenzene, O=C(O)Cc1ccccc1	36
CCC(=O)N(C)CC#N + water, O -> propionic acid, CCC(=O)O + CNCC#N	13
CCC(=O)N(C)CC#N + methane, C -> propane, CCC + CN(C=O)CC#N	30
CCC(=O)N(C)CC(=O)O + methane, C -> CCC(=O)N(C)CC + formic acid, O=CO	37
CCC(=O)N(C)CC(=O)O + water, O -> propionic acid, CCC(=O)O + CNCC(=O)O	21